Enthalpies of homolysis (calculated, gas phase, 298.15 K, some bonds left out, machine-learned potential, ±2 kJ/mol):

**CS(=O)(=O)C(CN)CC=O**

bond: radicals formed, enthalpy of homolysis (kJ/mol)
- C-H: [CH2]S(=O)(=O)C(CN)CC=O + [H], 436.1
- N-H: CS(=O)(=O)C(C[NH])CC=O + [H], 423.0
- C-H: CS(=O)(=O)[C](CN)CC=O + [H], 407.7
- C-H: CS(=O)(=O)C([CH]C=O)CN + [H], 378.3
- C-H: CS(=O)(=O)C(CN)C[C]=O + [H], 378.0
- C-H: CS(=O)(=O)C([CH]N)CC=O + [H], 376.7
- C-N: [CH2]C(CC=O)S(C)(=O)=O + [NH2], 359.9
- C-C: CS(=O)(=O)[CH]CN + [CH2]C=O, 356.6
- C-C: CS(=O)(=O)[CH]CC=O + [CH2]N, 350.7
- C-C: [CH2]C(CN)S(C)(=O)=O + [CH]=O, 349.1
- C-S: C[S](=O)=O + NC[CH]CC=O, 305.0
- C-S: [CH3] + NCC(CC=O)[S](=O)=O, 299.2

**CS(=O)(=O)CC(CC=O)c1ccccc1**

- C-H: CS(=O)(=O)CC(CC=O)c1cc[c]cc1 + [H], 473.6
- C-H: CS(=O)(=O)CC(CC=O)c1c[c]ccc1 + [H], 472.0
- C-H: CS(=O)(=O)CC(CC=O)c1[c]cccc1 + [H], 469.6
- C-H: [CH2]S(=O)(=O)CC(CC=O)c1ccccc1 + [H], 437.9
- C-C: CS(=O)(=O)C[CH]CC=O + [c]1ccccc1, 419.4
- C-H: CS(=O)(=O)[CH]C(CC=O)c1ccccc1 + [H], 418.4
- C-H: CS(=O)(=O)CC([CH]C=O)c1ccccc1 + [H], 387.8
- C-H: CS(=O)(=O)CC(C[C]=O)c1ccccc1 + [H], 378.0
- C-H: CS(=O)(=O)C[C](CC=O)c1ccccc1 + [H], 362.4
- C-C: [CH2]C(CS(C)(=O)=O)c1ccccc1 + [CH]=O, 349.2
- C-C: [CH2]S(C)(=O)=O + O=CC[CH]c1ccccc1, 339.0
- C-S: C[S](=O)=O + [CH2]C(CC=O)c1ccccc1, 305.8
- C-S: [CH3] + O=CCC(C[S](=O)=O)c1ccccc1, 301.4
- C-C: CS(=O)(=O)C[CH]c1ccccc1 + [CH2]C=O, 290.6

**CS(=O)(=O)CC(CN)CC=O**

- C-H: [CH2]S(=O)(=O)CC(CN)CC=O + [H], 437.8
- N-H: CS(=O)(=O)CC(C[NH])CC=O + [H], 417.3
- C-H: CS(=O)(=O)[CH]C(CN)CC=O + [H], 415.0
- C-H: CS(=O)(=O)C[C](CN)CC=O + [H], 401.1
- C-C: [CH2]S(C)(=O)=O + NC[CH]CC=O, 391.4
- C-H: CS(=O)(=O)CC([CH]N)CC=O + [H], 386.1
- C-H: CS(=O)(=O)CC([CH]C=O)CN + [H], 381.2
- C-H: CS(=O)(=O)CC(CN)C[C]=O + [H], 373.9
- C-N: [CH2]C(CC=O)CS(C)(=O)=O + [NH2], 365.8
- C-C: [CH2]C(CN)CS(C)(=O)=O + [CH]=O, 356.0
- C-C: CS(=O)(=O)C[CH]CC=O + [CH2]N, 339.4
- C-C: CS(=O)(=O)C[CH]CN + [CH2]C=O, 336.5
- C-S: [CH3] + NCC(CC=O)C[S](=O)=O, 301.4

**CS(=O)(=O)CC(O)CC=O**

- O-H: CS(=O)(=O)CC([O])CC=O + [H], 459.3
- C-H: [CH2]S(=O)(=O)CC(O)CC=O + [H], 436.3
- C-H: CS(=O)(=O)[CH]C(O)CC=O + [H], 428.7
- C-O: CS(=O)(=O)C[CH]CC=O + [OH], 404.5
- C-H: CS(=O)(=O)CC(O)[CH]C=O + [H], 387.1
- C-H: CS(=O)(=O)C[C](O)CC=O + [H], 384.3
- C-C: [CH2]S(C)(=O)=O + O=CC[CH]O, 380.2
- C-H: CS(=O)(=O)CC(O)C[C]=O + [H], 378.2
- C-C: [CH2]C(O)CS(C)(=O)=O + [CH]=O, 359.8
- C-C: CS(=O)(=O)C[CH]O + [CH2]C=O, 328.2
- C-S: C[S](=O)=O + [CH2]C(O)CC=O, 310.0
- C-S: [CH3] + O=CCC(O)C[S](=O)=O, 307.3

**CS(=O)(=O)CCCC=O**

- C-H: [CH2]S(=O)(=O)CCCC=O + [H], 438.2
- C-H: CS(=O)(=O)[CH]CCC=O + [H], 420.1
- C-H: CS(=O)(=O)C[CH]CC=O + [H], 413.1
- C-C: [CH2]S(C)(=O)=O + [CH2]CC=O, 391.7
- C-H: CS(=O)(=O)CC[CH]C=O + [H], 383.6
- C-H: CS(=O)(=O)CCC[C]=O + [H], 377.3
- C-C: [CH2]CCS(C)(=O)=O + [CH]=O, 356.1
- C-C: [CH2]CS(C)(=O)=O + [CH2]C=O, 347.6
- C-S: C[S](=O)=O + [CH2]CCC=O, 306.7
- C-S: [CH3] + O=CCCC[S](=O)=O, 300.4

**CS(=O)C(CC=O)CCC(=O)O**

- O-H: CS(=O)C(CC=O)CCC([O])=O + [H], 463.7
- C-O: CS(=O)C(CC=O)CC[C]=O + [OH], 463.1
- C-H: [CH2]S(=O)C(CC=O)CCC(=O)O + [H], 421.2
- C-H: CS(=O)C([CH]CC(=O)O)CC=O + [H], 412.7
- C-H: CS(=O)[C](CC=O)CCC(=O)O + [H], 399.6
- C-C: [CH2]CC(CC=O)S(C)=O + O=[C]O, 394.8
- C-H: CS(=O)C(C[CH]C(=O)O)CC=O + [H], 394.3
- C-H: CS(=O)C([CH]C=O)CCC(=O)O + [H], 381.6
- C-H: CS(=O)C(C[C]=O)CCC(=O)O + [H], 378.7
- C-C: CS(=O)[CH]CC=O + [CH2]CC(=O)O, 369.1
- C-C: [CH2]C(CC=O)S(C)=O + [CH2]C(=O)O, 356.0
- C-C: [CH2]C(CCC(=O)O)S(C)=O + [CH]=O, 348.9
- C-C: CS(=O)[CH]CCC(=O)O + [CH2]C=O, 336.9
- C-S: [CH3] + O=CCC(CCC(=O)O)[S]=O, 228.6
- C-S: C[S]=O + O=CC[CH]CCC(=O)O, 226.7

**CSC(CC=O)CC(F)(F)F**

- C-F: CSC(CC=O)C[C](F)F + [F], 530.0
- C-H: CSC([CH]C(F)(F)F)CC=O + [H], 422.1
- C-C: [CH2]C(CC=O)SC + F[C](F)F, 412.1
- C-H: [CH2]SC(CC=O)CC(F)(F)F + [H], 393.2
- C-H: CSC([CH]C=O)CC(F)(F)F + [H], 377.8
- C-H: CS[C](CC=O)CC(F)(F)F + [H], 377.1
- C-H: CSC(C[C]=O)CC(F)(F)F + [H], 375.7
- C-C: CS[CH]CC=O + [CH2]C(F)(F)F, 346.3
- C-C: [CH2]C(CC(F)(F)F)SC + [CH]=O, 342.0
- C-C: CS[CH]CC(F)(F)F + [CH2]C=O, 306.3
- C-S: [CH3] + O=CCC([S])CC(F)(F)F, 304.3
- C-S: C[S] + O=CC[CH]CC(F)(F)F, 293.0

**CSCC(C)CC=O**

- C-H: [CH2]C(CC=O)CSC + [H], 425.1
- C-H: CSC[C](C)CC=O + [H], 404.7
- C-H: [CH2]SCC(C)CC=O + [H], 396.2
- C-H: CS[CH]C(C)CC=O + [H], 391.8
- C-H: CSCC(C)[CH]C=O + [H], 378.7
- C-H: CSCC(C)C[C]=O + [H], 375.2
- C-C: CSC[CH]CC=O + [CH3], 365.7
- C-C: [CH2]C(C)CSC + [CH]=O, 354.2
- C-C: [CH2]SC + C[CH]CC=O, 339.5
- C-C: C[CH]CSC + [CH2]C=O, 338.0
- C-S: C[S] + [CH2]C(C)CC=O, 309.1
- C-S: [CH3] + CC(C[S])CC=O, 305.8